Tautomers, computed (isolated molecules, 298.15 K, from a machine-learned potential, ±2 kJ/mol)

| tautomer A | tautomer B | ΔH (A to B) (kJ/mol) | ΔG (A to B) (kJ/mol) |
| --- | --- | --- | --- |
| CC(=O)Nc1csc(C(=O)O)n1 | C=C(O)Nc1csc(C(=O)O)n1 | 105.7 | 107.8 |
| CC(=O)Nc1csc(C(=O)O)n1 | CC(O)=Nc1csc(C(=O)O)n1 | 33.4 | 36.3 |
| C=Cc1cc2cccc(C(C)=O)c2[nH]1 | C=Cc1cc2cccc(C(=C)O)c2[nH]1 | 67.0 | 67.8 |
| C=Cc1cc2cccc(C(C)=O)c2[nH]1 | C=CC1=CC2=CC=CC(C(C)=O)C2=N1 | 170.0 | 167.4 |
| C=Cc1cc2cccc(C(C)=O)c2[nH]1 | C=CC1=CC2=CC=CC(C(=C)O)C2=N1 | 209.2 | 210.7 |
| COc1cnc[nH]1 | COc1c[nH]cn1 | -11.0 | -11.9 |
| COC(CC(N)=O)OC | COC(C=C(N)O)OC | 81.5 | 82.5 |
| COC(CC(N)=O)OC | COC(CC(=N)O)OC | 53.5 | 56.3 |
| C[Si](C)(C)CC(=O)C(=O)CC1CO1 | C[Si](C)(C)C=C(O)C(O)=CC1CO1 | 59.6 | 60.2 |
| C[Si](C)(C)CC(=O)C(=O)CC1CO1 | C[Si](C)(C)CC(=O)C(O)=CC1CO1 | 8.0 | 8.1 |
| C[Si](C)(C)CC(=O)C(=O)CC1CO1 | C[Si](C)(C)C=C(O)C(=O)CC1CO1 | 21.6 | 19.6 |
| C=C(COC=CC(N)=O)C(C)(C)C | C=C(COC=CC(=N)O)C(C)(C)C | 47.9 | 50.4 |
| CC(=O)C1CCCC(CN)O1 | CC(O)=C1CCCC(CN)O1 | 42.5 | 45.1 |
| CC(=O)C1CCCC(CN)O1 | C=C(O)C1CCCC(CN)O1 | 43.2 | 45.0 |
| CS(=O)(=O)OCC=O | CS(=O)(=O)OC=CO | 24.6 | 25.6 |